Bond lengths and angles of C=C[C@@H](S/C=C\CO)C(=C)C (computed, gas phase, atoms numbered as in the SMILES, hydrogens last)

bond: length (Å)
- C1=C2: 1.332
- C2-C3: 1.494
- C3-S4: 1.841
- S4-C5: 1.750
- C5=C6: 1.338
- C6-C7: 1.493
- C7-O8: 1.422
- C3-C9: 1.510
- C9=C10: 1.336
- C9-C11: 1.500

angle: value (degrees)
- C1-C2-C3: 123.6
- C2-C3-S4: 109.4
- C2-C3-C9: 115.5
- S4-C3-C9: 111.5
- C3-S4-C5: 100.0
- S4-C5-C6: 124.3
- C5-C6-C7: 125.6
- C6-C7-O8: 111.5
- C3-C9-C10: 121.9
- C3-C9-C11: 116.2
- C10-C9-C11: 121.9